Computed reaction energies (isolated molecules, 298.15 K, ±1.7 to 4 kJ/mol)

reaction: type | ΔH (kJ/mol) | Gibbs energy of reaction (kJ/mol) | log10 K
- CS(=O)CC(N)=S + chlorine, ClCl → CS(=O)C(Cl)C(N)=S + hydrogen chloride, Cl: chlorination of a saturated carbon | -100 | -98 | 17.2
- CS(=O)CC(N)=S + chlorine, ClCl → NC(=S)CS(=O)CCl + hydrogen chloride, Cl: chlorination of a saturated carbon | -100 | -98 | 17.1
- CS(=O)CC(N)=S + methane, C → CCS(C)=O + NC=S: exchange of groups with methane | 47 | 35 | -6.1
- C#Cc1nnn[nH]1 + methane, C → acetylene, C#C + Cc1nnn[nH]1: exchange of groups with methane | 7 | 4 | -0.7
- C#Cc1nnn[nH]1 + hydrogen, [H][H] → C=Cc1nnn[nH]1: hydrogenation of the C#C bond to C=C | -190 | -153 | 26.8
- C#CCC[N+](=O)[O-] + methane, C → propyne, C#CC + CC[N+](=O)[O-]: exchange of groups with methane | 1 | -5 | 0.8
- C#CCC[N+](=O)[O-] + hydrogen, [H][H] → C=CCC[N+](=O)[O-]: hydrogenation of the C#C bond to C=C | -174 | -138 | 24.1
- C#CCC[N+](=O)[O-] + 3 hydrogen, [H][H] → C#CCCN + 2 water, O: reduction of the nitro group with hydrogen | -439 | -424 | 74.3
- C#CCC[N+](=O)[O-] + methane, C → ethylacetylene, C#CCC + nitromethane, C[N+](=O)[O-]: exchange of groups with methane | 12 | 2 | -0.3
- O=C1NC(O)C1B(O)O → O=C1NC(=O)C1B(O)O + hydrogen, [H][H]: loss of hydrogen from the alcohol | 37 | 0 | 0.1
- O=C1NC(O)C1B(O)O + chlorine, ClCl → O=C1NC(O)(Cl)C1B(O)O + hydrogen chloride, Cl: chlorination of a saturated carbon | -128 | -125 | 21.9
- O=C1NC(O)C1B(O)O → O=C1NC=C1B(O)O + water, O: loss of water | 113 | 64 | -11.2
- O=C1NC(O)C1B(O)O + chlorine, ClCl → O=C1NC(O)C1(Cl)B(O)O + hydrogen chloride, Cl: chlorination of a saturated carbon | -116 | -112 | 19.6
- CC(=O)OC(=CF)C1CC1 + hydrogen chloride, Cl → CC(=O)OC(C(F)Cl)C1CC1: addition of hydrogen chloride to the C=C bond | -77 | -31 | 5.4
- CC(=O)OC(=CF)C1CC1 + water, O → acetic acid, CC(=O)O + OC(=CF)C1CC1: hydrolysis of the C(=O)-O bond | -14 | -19 | 3.3
- CC(=O)OC(=CF)C1CC1 + hydrogen, [H][H] → CC(=O)OC(CF)C1CC1: hydrogenation of the C=C bond | -138 | -101 | 17.7
- CC(=O)OC(=CF)C1CC1 + chlorine, ClCl → CC(=O)OC(=CF)C1CC1Cl + hydrogen chloride, Cl: chlorination of a saturated carbon | -113 | -110 | 19.3
- CC(C)c1cccnc1OS(C)(=O)=O + methane, C → propane, CCC + Cc1cccnc1OS(C)(=O)=O: exchange of groups with methane | 14 | 5 | -0.9
- CC(C)c1cccnc1OS(C)(=O)=O + nitric acid, O[N+](=O)[O-] → CC(C)c1ccc([N+](=O)[O-])nc1OS(C)(=O)=O + water, O: nitration of the aromatic ring with nitric acid | -121 | -114 | 20.0
- CC(C)c1cccnc1OS(C)(=O)=O + methane, C → ethane, CC + CCc1cccnc1OS(C)(=O)=O: exchange of groups with methane | 14 | 9 | -1.7
- CC(C)c1cccnc1OS(C)(=O)=O + chlorine, ClCl → CC(C)c1c(Cl)ccnc1OS(C)(=O)=O + hydrogen chloride, Cl: chlorination of the aromatic ring | -114 | -111 | 19.4
- [SiH3]OCCl + water, O → OCO[SiH3] + hydrogen chloride, Cl: exchange of chlorine for hydroxyl | 1 | 3 | -0.6
- CSc1ccc2nc(S)[nH]c2c1 + nitric acid, O[N+](=O)[O-] → CSc1ccc2nc(S)[nH]c2c1[N+](=O)[O-] + water, O: nitration of the aromatic ring with nitric acid | -116 | -106 | 18.6
- CSc1ccc2nc(S)[nH]c2c1 + chlorine, ClCl → CSc1cc(Cl)c2nc(S)[nH]c2c1 + hydrogen chloride, Cl: chlorination of the aromatic ring | -117 | -115 | 20.2
- CSc1ccc2nc(S)[nH]c2c1 + chlorine, ClCl → CSc1cc2[nH]c(S)nc2cc1Cl + hydrogen chloride, Cl: chlorination of the aromatic ring | -117 | -114 | 19.9
- CSc1ccc2nc(S)[nH]c2c1 + nitric acid, O[N+](=O)[O-] → CSc1cc2[nH]c(S)nc2cc1[N+](=O)[O-] + water, O: nitration of the aromatic ring with nitric acid | -109 | -102 | 17.8
- C=CC1CN(CN)CCO1 + water, O → CC(O)C1CN(CN)CCO1: addition of water to the C=C bond | -58 | -11 | 1.9
- C=CC1CN(CN)CCO1 + hydrogen bromide, Br → NCN1CCOC(CCBr)C1: addition of hydrogen bromide to the C=C bond | -75 | -31 | 5.5
- C=CC1CN(CN)CCO1 + hydrogen, [H][H] → CCC1CN(CN)CCO1: hydrogenation of the C=C bond | -132 | -96 | 16.9
- C=CC1CN(CN)CCO1 + water, O → NCN1CCOC(CCO)C1: addition of water to the C=C bond | -33 | 12 | -2.1
- CC(=O)NC(C)CC#N + methane, C → CCC#N + CCNC(C)=O: exchange of groups with methane | 28 | 17 | -3.0
- CC(=O)NC(C)CC#N + chlorine, ClCl → CC(=O)NC(CCl)CC#N + hydrogen chloride, Cl: chlorination of a saturated carbon | -114 | -111 | 19.5
- CC(=O)NC(C)CC#N + water, O → acetic acid, CC(=O)O + CC(N)CC#N: hydrolysis of the C(=O)-N bond | 24 | 19 | -3.4
- CC(=O)NC(C)CC#N + water, O → CC(=O)NC(C)CC(N)=O: addition of water to the C≡N bond | -74 | -24 | 4.1
- C=CCCO[SiH2]C + methane, C → ethylene, C=C + CCCO[SiH2]C: exchange of groups with methane | 20 | 16 | -2.8
- C=CCCO[SiH2]C + hydrogen chloride, Cl → C[SiH2]OCCCCCl: addition of hydrogen chloride to the C=C bond | -65 | -18 | 3.1
- C=CCCO[SiH2]C + chlorine, ClCl → C=CCCO[SiH2]CCl + hydrogen chloride, Cl: chlorination of a saturated carbon | -100 | -96 | 16.9
- C=CCCO[SiH2]C + water, O → C[SiH2]OCCC(C)O: addition of water to the C=C bond | -60 | -11 | 1.9